Conformers, calculated (gas phase, atoms numbered as in the SMILES, hydrogens last, from a machine-learned potential, ±0.4 kJ/mol)

**O=S(=O)(N[C@H]1CO1)[C@@H]1CNCOC[C@H]1CC[C@H]1NCCCO1**

| conformer | shape | relative energy (kJ/mol) |
| --- | --- | --- |
| 1 | O1-S2-N4-C5 11°; S2-N4-C5-C6 -163°; O1-S2-C8-C9 -177°; C13-C14-C15-C16 -167°; C14-C15-C16-C17 -177°; C16 on C17 equatorial; hydrogen bond N10-H···O3 2.15 Å | 0.00 |
| 2 | O1-S2-N4-C5 -2°; S2-N4-C5-C6 109°; O1-S2-C8-C9 66°; C13-C14-C15-C16 57°; C14-C15-C16-C17 168°; C16 on C17 equatorial; hydrogen bond N10-H···O1 2.27 Å | 2.95 |
| 3 | O1-S2-N4-C5 8°; S2-N4-C5-C6 -165°; O1-S2-C8-C9 -179°; C13-C14-C15-C16 -95°; C14-C15-C16-C17 63°; C16 on C17 equatorial; hydrogen bond N10-H···O3 2.30 Å | 5.79 |
| 4 | O1-S2-N4-C5 -133°; S2-N4-C5-C6 91°; O1-S2-C8-C9 -172°; C13-C14-C15-C16 84°; C14-C15-C16-C17 -54°; C16 on C17 equatorial; hydrogen bond N10-H···O3 2.27 Å | 6.79 |

**O=S(=O)(NC1COC1)[C@H]1CSNC[C@H]2CC[C@H]21**

| conformer | shape | relative energy (kJ/mol) |
| --- | --- | --- |
| 1 | O1-S2-N4-C5 -19°; S2-N4-C5-C6 75°; O1-S2-C9-C10 179° | 0.00 |
| 2 | O1-S2-N4-C5 -150°; S2-N4-C5-C6 75°; O1-S2-C9-C10 -50° | 0.15 |
| 3 | O1-S2-N4-C5 1°; S2-N4-C5-C6 67°; O1-S2-C9-C10 56° | 6.44 |

**O=S(=O)(NC1COC1)[C@H]1CSNC[C@H]2CC[C@@H]21**

| conformer | shape | relative energy (kJ/mol) |
| --- | --- | --- |
| 1 | O1-S2-N4-C5 142°; S2-N4-C5-C6 -174°; O1-S2-C9-C10 45° | 0.00 |
| 2 | O1-S2-N4-C5 145°; S2-N4-C5-C6 -104°; O1-S2-C9-C10 46° | 0.96 |
| 3 | O1-S2-N4-C5 -15°; S2-N4-C5-C6 75°; O1-S2-C9-C10 174° | 2.02 |
| 4 | O1-S2-N4-C5 -135°; S2-N4-C5-C6 76°; O1-S2-C9-C10 -178° | 4.62 |
| 5 | O1-S2-N4-C5 116°; S2-N4-C5-C6 171°; O1-S2-C9-C10 53° | 7.11 |

**O=S(=O)(NC1COC1)[C@H]1CSNC[C@@H]2CC[C@H]21**

| conformer | shape | relative energy (kJ/mol) |
| --- | --- | --- |
| 1 | O1-S2-N4-C5 6°; S2-N4-C5-C6 -172°; O1-S2-C9-C10 -61° | 0.00 |
| 2 | O1-S2-N4-C5 13°; S2-N4-C5-C6 -175°; O1-S2-C9-C10 53° | 1.22 |
| 3 | O1-S2-N4-C5 -107°; S2-N4-C5-C6 78°; O1-S2-C9-C10 53° | 6.80 |
| 4 | O1-S2-N4-C5 -142°; S2-N4-C5-C6 175°; O1-S2-C9-C10 -63° | 7.67 |
| 5 | O1-S2-N4-C5 16°; S2-N4-C5-C6 -77°; O1-S2-C9-C10 50° | 8.43 |